## Enthalpies of isomers of C8H16N2O (calculated, gas phase, 298.15 K, ±0.009 eV)

isomer: enthalpy above the lowest of these (eV)
O/N=C\[C@H]1CCCCCCN1: 0.000
O/N=C/[C@H]1CCCCCCN1: 0.014